# Enthalpies of isomers (computed, isolated molecules, 298.15 K, machine-learned potential, ±0.2 kcal/mol)

## C3H7F2NSi

| isomer | enthalpy above the lowest of these (kcal/mol) |
| --- | --- |
| FC(F)/C=N/C[SiH3] | 0.0 |
| FC(F)/C=N\C[SiH3] | 4.6 |

## C12H17N7OS

| isomer | enthalpy above the lowest of these (kcal/mol) |
| --- | --- |
| CC(=O)N[C@@H](Cc1nc2c([nH]1)CCN2)[C@@H](C)c1nnsn1 | 0.0 |
| CC(=O)N[C@@H](Cc1nc2c([nH]1)CCN2)[C@H](C)c1nnsn1 | 0.6 |